Conformers, computed (isolated molecules, atoms numbered as in the SMILES, hydrogens last, ±0.4 kJ/mol)

C#CC[C@@H](C#N)CCCl:

conformer: shape | energy above the lowest (kJ/mol)
- 1: C2-C3-C4-C5 175°; C3-C4-C7-C8 177°; C4-C7-C8-Cl9 -64° | 0.00
- 2: C2-C3-C4-C5 -70°; C3-C4-C7-C8 53°; C4-C7-C8-Cl9 58° | 1.87
- 3: C2-C3-C4-C5 62°; C3-C4-C7-C8 178°; C4-C7-C8-Cl9 -64° | 3.33
- 4: C2-C3-C4-C5 173°; C3-C4-C7-C8 176°; C4-C7-C8-Cl9 -179° | 4.41
- 5: C2-C3-C4-C5 -180°; C3-C4-C7-C8 -59°; C4-C7-C8-Cl9 -176° | 6.21

O=Cc1ccc2nc(S)[nH]c2c1:

- 1: O1-C2-C3-C4 180°; N7-C8-S9-H16 -1° | 0.00
- 2: O1-C2-C3-C4 180°; N7-C8-S9-H16 179° | 6.19